**Conformers, computed (gas phase, atoms numbered as in the SMILES, hydrogens last, ±0.4 kJ/mol)**

**CS[C@@H]1CC[C@H]([Si](C)(C)C)NC1**

| conformer | shape | relative energy (kJ/mol) |
| --- | --- | --- |
| 1 | C1-S2-C3-C4 -81°; C5-C6-Si7-C8 -175°; S2 on C3 axial; Si7 on C6 equatorial | 0.0 |
| 2 | C1-S2-C3-C4 -177°; C5-C6-Si7-C8 -172°; S2 on C3 axial; Si7 on C6 equatorial | 4.0 |
| 3 | C1-S2-C3-C4 90°; C5-C6-Si7-C8 -56°; S2 on C3 axial; Si7 on C6 equatorial | 10.0 |
| 4 | C1-S2-C3-C4 55°; C5-C6-Si7-C8 -73° | 20.4 |
| 5 | C1-S2-C3-C4 -167°; C5-C6-Si7-C8 -54° | 21.3 |

**CO/C(O)=C/C(=O)CCF**

| conformer | shape | relative energy (kJ/mol) |
| --- | --- | --- |
| 1 | C1-O2-C3-O4 -1°; O2-C3-O4-H14 -180°; C3-C5-C6-O7 0°; C5-C6-C8-C9 -180°; C6-C8-C9-F10 180°; hydrogen bond O4-H···O7 1.47 Å | 0.0 |
| 2 | C1-O2-C3-O4 -179°; O2-C3-O4-H14 179°; C3-C5-C6-O7 0°; C5-C6-C8-C9 -127°; C6-C8-C9-F10 69°; hydrogen bond O4-H···O7 1.54 Å | 3.5 |
| 3 | C1-O2-C3-O4 180°; O2-C3-O4-H14 180°; C3-C5-C6-O7 0°; C5-C6-C8-C9 180°; C6-C8-C9-F10 180°; hydrogen bond O4-H···O7 1.57 Å | 4.6 |

**CO/C(O)=C\C(=O)CCF**

| conformer | shape | relative energy (kJ/mol) |
| --- | --- | --- |
| 1 | C1-O2-C3-O4 1°; O2-C3-O4-H14 -180°; C3-C5-C6-O7 -180°; C5-C6-C8-C9 -180°; C6-C8-C9-F10 180° | 0.0 |
| 2 | C1-O2-C3-O4 -151°; O2-C3-O4-H14 10°; C3-C5-C6-O7 12°; C5-C6-C8-C9 133°; C6-C8-C9-F10 -66° | 0.3 |
| 3 | C1-O2-C3-O4 -7°; O2-C3-O4-H14 179°; C3-C5-C6-O7 175°; C5-C6-C8-C9 -167°; C6-C8-C9-F10 75° | 4.4 |
| 4 | C1-O2-C3-O4 35°; O2-C3-O4-H14 -176°; C3-C5-C6-O7 177°; C5-C6-C8-C9 91°; C6-C8-C9-F10 -69° | 4.8 |
| 5 | C1-O2-C3-O4 3°; O2-C3-O4-H14 -180°; C3-C5-C6-O7 -170°; C5-C6-C8-C9 69°; C6-C8-C9-F10 62° | 8.8 |